**Conformers of CS(=O)(=O)c1n[nH]c(OC(F)(F)F)n1, computed (gas phase, atoms numbered as in the SMILES, hydrogens last, from a machine-learned potential, ±0.004 eV)**

conformer: shape | energy above the lowest (eV)
1: C1-S2-C5-N6 -133°; N7-C8-O9-C10 -179°; C8-O9-C10-F11 -61° | 0.000
2: C1-S2-C5-N6 0°; N7-C8-O9-C10 180°; C8-O9-C10-F11 -180° | 0.008
3: C1-S2-C5-N6 0°; N7-C8-O9-C10 1°; C8-O9-C10-F11 -61° | 0.101
4: C1-S2-C5-N6 180°; N7-C8-O9-C10 0°; C8-O9-C10-F11 -60° | 0.117